Vibrations of CC(=O)CC(=O)/C=C(\O)C#N, C7H7NO3 (computed, gas phase, harmonic):

Harmonic vibrations (cm^-1): 21, 39, 69, 127, 133, 149, 167, 263, 333, 352, 394, 424, 504, 542, 588, 623, 684, 727, 810, 850, 899, 903, 908, 951, 1019, 1052, 1129, 1175, 1215, 1270, 1291, 1401, 1421, 1448, 1469, 1478, 1484, 1644, 1686, 1780, 2292, 3043, 3081, 3112, 3155, 3169, 3236, 3266
Zero-point energy: 82.6 kcal/mol
Entropy at 298.15 K (vibrations below 60 cm^-1 counted as 60): 442.5 J/(mol K)
Rotational constants (GHz): 2.014, 0.601, 0.508